## Geometry, calculated (isolated molecules, Å, at the energy minimum)

### C=C[C@](N)(Br)c1c(C)ncnc1N, C8H11BrN4

24
C=C[C@](N)(Br)c1c(C)ncnc1N
C -1.920 -0.677 2.455
C -1.345 0.501 0.590
C 1.443 1.771 -2.098
H -0.859 2.338 -0.442
C -1.707 1.686 -0.259
H 0.752 -3.095 1.877
N -2.179 0.326 1.632
N 2.061 -0.129 -0.160
C -0.120 -1.415 1.310
H 1.251 2.421 -2.939
H -2.103 1.370 -1.224
H -2.585 -0.795 3.300
H 2.335 1.952 -1.517
C 0.581 0.801 -1.794
C 0.792 -0.166 -0.682
H 2.231 -0.753 0.615
H -0.313 0.655 -2.379
Br 0.549 -1.999 -1.957
H 2.801 -0.127 -0.844
N -0.937 -1.562 2.353
C -0.260 -0.359 0.376
N 0.901 -2.335 1.231
H 1.114 -2.641 0.289
H -2.483 2.233 0.266

Rotational constants (GHz): 0.827, 0.511, 0.397

### CC(=O)[C@H](N)C(=O)OCCl, C5H8ClNO3

18
CC(=O)[C@H](N)C(=O)OCCl
C 1.338 -0.877 0.551
Cl -2.129 -0.470 -2.469
C 0.567 0.375 1.039
H 1.119 -0.170 2.886
H -2.767 1.171 -0.926
H 1.145 1.229 0.670
O -0.712 1.037 -0.842
H -0.483 0.025 2.714
O -1.807 0.030 0.854
C -1.911 1.052 -1.579
O 1.827 -1.617 1.369
H 0.530 -1.407 -1.346
C 1.486 -1.088 -0.928
H -1.818 1.848 -2.305
C -0.789 0.445 0.378
H 1.753 -0.159 -1.428
N 0.414 0.428 2.471
H 2.234 -1.852 -1.110

Rotational constants (GHz): 1.906, 0.709, 0.587

### CC(=O)Oc1ccc2ccc(CO)nc2c1, C12H11NO3

27
CC(=O)Oc1ccc2ccc(CO)nc2c1
H 3.119 0.641 0.600
C 1.155 -0.022 1.196
H -1.921 1.322 -3.827
O -4.498 -0.313 -1.086
H 3.586 -2.299 4.158
H -3.914 -0.403 -3.052
C -1.508 1.029 -2.872
C -0.163 -0.178 0.869
H -3.823 -0.448 -0.406
C -3.820 0.247 -2.176
C -0.612 0.236 -0.404
H -4.265 1.211 -2.438
O 1.547 -0.363 2.485
C 2.841 -1.518 4.064
C 0.307 0.801 -1.317
N -1.933 0.074 -0.709
C 2.087 0.541 0.302
H 1.937 -1.787 4.605
H 0.493 1.636 -3.305
H -0.864 -0.606 1.570
H 2.362 1.376 -1.638
C 1.662 0.943 -0.936
H 3.215 -0.588 4.488
C -2.353 0.454 -1.890
C -0.185 1.201 -2.583
C 2.521 -1.311 2.616
O 3.025 -1.876 1.688

Rotational constants (GHz): 1.246, 0.263, 0.226

### O=C(O)N(Cc1ccccc1)B(O)O, C8H10BNO4

24
O=C(O)N(Cc1ccccc1)B(O)O
H -0.151 -1.507 -1.568
N 0.227 0.555 -1.571
O -1.811 1.818 -1.658
H -1.554 -0.461 -1.371
C -0.434 -0.775 0.423
H -1.458 0.733 3.287
O 2.310 1.377 -2.084
H 1.132 2.736 -2.353
H 3.021 -0.671 -1.559
H 0.863 -2.830 2.791
O 0.182 2.920 -2.282
C -0.285 -1.064 3.198
H -2.181 2.674 -1.882
H 0.741 -2.562 0.337
C -1.052 0.152 1.264
C -0.975 0.011 2.644
H -1.599 0.980 0.832
C -0.520 -0.613 -1.074
H -0.228 -1.175 4.272
C 1.579 0.472 -1.718
O 2.070 -0.745 -1.424
B -0.460 1.814 -1.853
C 0.254 -1.846 0.985
C 0.327 -1.993 2.367

Rotational constants (GHz): 1.142, 0.482, 0.388

### Clc1ccccc1C#C[C@]1(CC[C@]23CCN[C@H]2CC3)CCOC1, C20H24ClNO

47
Clc1ccccc1C#C[C@]1(CC[C@]23CCN[C@H]2CC3)CCOC1
Cl -2.950 1.055 0.354
C -3.082 4.304 -2.757
C -1.877 3.687 -2.461
C 1.545 -0.606 -0.290
H 0.992 -0.357 1.774
C -2.984 2.301 -0.844
C 0.507 1.527 -0.948
H -0.366 -0.353 0.658
C -0.555 2.049 -1.198
C 0.629 -3.406 3.045
H 2.333 0.994 -2.738
H 1.156 -1.102 -1.182
C 3.086 2.832 -0.262
H -2.435 -2.948 1.716
C 2.787 1.069 -1.751
C -0.552 -2.652 2.396
H 3.577 0.315 -1.660
C -4.195 2.916 -1.133
O 3.329 2.370 -1.595
H -1.955 -4.534 0.126
H -5.184 4.398 -2.317
H -0.969 3.977 -2.970
C -0.301 -3.073 0.013
H 2.374 -2.408 2.087
H 0.425 -4.467 3.179
H 2.382 3.666 -0.305
H 0.957 -2.992 3.996
C 0.357 -2.305 1.161
H -0.966 -2.403 -0.540
C 1.534 -3.057 1.839
C -1.132 -4.148 0.724
H 0.423 -3.490 -0.688
C 1.775 0.872 -0.615
C 0.591 -0.836 0.875
H -3.116 5.084 -3.503
H -0.498 -4.993 0.999
H -5.085 2.604 -0.607
H 1.913 -3.913 1.281
N -1.635 -3.523 1.954
H -0.941 -1.812 2.969
C -1.802 2.673 -1.497
H 4.024 3.184 0.166
H 3.283 1.021 0.910
H 2.517 -1.057 -0.068
C -4.242 3.919 -2.092
H 1.831 1.962 1.302
C 2.495 1.654 0.498

Rotational constants (GHz): 0.283, 0.157, 0.110